## Geometry (calculated, isolated molecules, Å, at the energy minimum)

19
C7H8OS3
O -2.599 -0.580 0.712
C 1.819 -1.363 -0.088
H -0.599 1.008 0.832
S 1.701 1.319 -0.842
S 0.675 -0.260 2.489
S 0.871 -1.939 1.367
H -2.159 -0.975 2.638
C 1.122 -0.299 -0.861
C -0.798 0.555 1.800
C -0.471 0.854 -2.097
H 0.315 2.911 -2.064
H -1.035 1.330 2.534
H -0.602 -1.313 -1.668
C 0.384 1.874 -1.783
H 1.943 -2.268 -0.685
C -0.048 -0.392 -1.568
H 2.801 -1.038 0.250
H -1.370 0.988 -2.677
C -1.949 -0.411 1.713
SMILES: O=CCSSCc1cccs1

15
C5H7Cl2N
C -0.486 -2.103 1.299
H 1.349 2.991 -1.626
H -0.594 -0.441 2.571
N -0.192 0.211 0.631
H 0.666 -0.939 -0.820
C 0.001 -0.084 -0.726
Cl -1.544 -0.681 -1.562
H 0.429 0.961 -2.593
C 1.002 2.191 -0.989
C -0.452 -0.795 1.560
H -0.404 -2.541 0.319
H 1.100 2.322 0.079
H -0.685 1.073 0.800
Cl -0.685 -3.246 2.577
C 0.495 1.082 -1.521
SMILES: C=C[C@H](Cl)N/C=C/Cl

20
C6H13B
C 0.676 -0.196 -0.487
B -1.938 -0.264 -0.273
H 2.457 0.682 -1.593
C 2.018 0.562 -0.604
C 2.637 -0.478 0.355
C 1.206 -0.810 0.830
H -3.336 0.005 1.321
H -4.152 -0.007 -0.216
H 1.943 1.539 -0.125
H -0.787 1.074 -1.424
H -0.576 1.391 0.271
C -0.630 0.571 -0.454
H 0.923 -0.186 1.680
H 3.071 -1.311 -0.196
H -1.932 -1.424 -0.577
C -3.255 0.358 0.284
H 3.352 -0.130 1.095
H 0.958 -1.847 1.050
H -3.268 1.447 0.315
H 0.632 -0.976 -1.250
SMILES: CBCC1CCC1

33
C15H15NO2
H 1.733 0.018 -0.004
C 0.017 -0.989 -2.585
H -0.056 -0.948 5.116
H -0.633 2.704 2.958
C -1.223 0.483 -1.148
C 1.659 -0.735 0.783
H 0.397 -0.248 -4.578
H -1.807 2.370 -2.029
H 2.681 -0.992 1.069
H 1.150 -1.895 3.191
C -0.248 1.695 3.012
H 0.524 -1.930 -2.754
N -0.775 2.129 -4.460
C 0.075 -0.355 4.221
C -0.564 -0.731 -1.340
O -0.232 1.852 -5.520
H -0.889 -2.690 -0.572
H -0.960 1.355 5.009
C 0.976 -1.987 0.228
O -1.368 3.174 -4.234
C 0.755 -0.888 3.133
H 1.567 -2.371 -0.606
C 0.940 -0.142 1.967
H 0.968 -2.768 0.991
C -0.464 -1.743 -0.231
C -0.707 1.137 -3.381
C -0.047 -0.061 -3.614
C -1.302 1.427 -2.165
H -1.064 -1.410 0.616
H -1.676 0.694 -0.189
C -0.432 0.940 4.163
H 0.573 1.748 1.028
C 0.432 1.155 1.923
SMILES: O=[N+]([O-])c1ccc(CCCc2ccccc2)cc1

25
C9H15N
C 0.567 0.394 -1.358
H 1.226 0.125 -2.185
H -3.139 -0.903 -1.284
H -1.199 -0.475 -2.242
H -4.445 -1.779 0.521
C 3.760 0.980 0.087
H -1.548 0.012 1.846
H 0.874 0.559 2.063
N -1.501 -0.255 -0.204
H 4.057 -0.054 0.204
C 0.363 0.646 1.103
H 0.209 1.412 -1.534
H -3.117 -1.415 1.751
C -3.462 -1.388 0.730
H -0.513 -1.319 1.322
H -0.251 -1.591 -1.254
C -0.618 -0.554 -1.323
C -0.833 -0.292 1.083
C -2.740 -0.877 -0.277
H 2.212 2.365 -0.156
C 2.477 1.318 -0.040
H 4.543 1.724 0.076
H 1.736 -0.660 0.097
C 1.336 0.351 -0.038
H 0.009 1.676 1.011
SMILES: C=CC1CCN(C=C)CC1

26
C9H14O3
H -3.560 0.049 1.579
H 2.178 -1.992 1.723
H -4.320 -0.399 0.062
C 2.546 -2.019 0.692
H -3.051 1.333 -1.356
C 3.181 -0.669 0.335
H -0.972 2.653 -1.724
H 1.535 0.461 -1.521
C 2.164 0.408 0.486
C -3.436 -0.555 0.680
O 0.050 2.299 0.781
H 3.300 -2.801 0.627
C -2.198 -0.105 -0.043
H 3.540 -0.720 -0.693
H -3.348 -1.601 0.954
O -1.213 -0.811 -0.127
H -2.461 1.989 0.157
C -0.903 1.652 -1.294
H 1.941 0.768 1.485
O 1.521 -2.388 -0.204
H 0.769 -1.796 -0.093
H -0.662 0.952 -2.091
C -2.226 1.284 -0.643
H 4.034 -0.498 0.994
C 1.391 0.837 -0.516
C 0.199 1.670 -0.249
SMILES: CC(=O)CCC(=O)/C=C/CCO